**Reaction thermochemistry (computed, gas phase, 298.15 K, from a machine-learned potential, ±2 kJ/mol)**

| reaction | type | ΔH (kJ/mol) | Gibbs energy of reaction (kJ/mol) |
| --- | --- | --- | --- |
| C=C(C)N(C)C + methane (C) ⇌ C=CN(C)C + ethane (CC) | exchange of groups with methane | 19 | 15 |
| C=C(C)N(C)C + hydrogen ([H][H]) ⇌ CC(C)N(C)C | hydrogenation of the C=C bond | -99 | -63 |
| C=C(C)N(C)C + hydrogen bromide (Br) ⇌ CN(C)C(C)(C)Br | addition of hydrogen bromide to the C=C bond | -84 | -39 |
| C=C(C)N(C)C + bromine (BrBr) ⇌ CN(C)C(C)(Br)CBr | addition of bromine to the C=C bond | -128 | -82 |